Computed conformers (isolated molecules, atoms numbered as in the SMILES, hydrogens last, ±0.004 eV):

**O=CCC(=O)C(=O)CC(F)F**

| conformer | shape | relative energy (eV) |
| --- | --- | --- |
| 1 | O1-C2-C3-C4 -1°; C2-C3-C4-O5 113°; C3-C4-C6-O7 -22°; C4-C6-C8-C9 167°; C6-C8-C9-F10 172° | 0.000 |
| 2 | O1-C2-C3-C4 2°; C2-C3-C4-O5 -113°; C3-C4-C6-O7 24°; C4-C6-C8-C9 176°; C6-C8-C9-F10 -72° | 0.024 |
| 3 | O1-C2-C3-C4 3°; C2-C3-C4-O5 -109°; C3-C4-C6-O7 14°; C4-C6-C8-C9 -65°; C6-C8-C9-F10 -169° | 0.030 |
| 4 | O1-C2-C3-C4 -3°; C2-C3-C4-O5 108°; C3-C4-C6-O7 -25°; C4-C6-C8-C9 -75°; C6-C8-C9-F10 -68° | 0.039 |
| 5 | O1-C2-C3-C4 -126°; C2-C3-C4-O5 3°; C3-C4-C6-O7 -1°; C4-C6-C8-C9 -168°; C6-C8-C9-F10 -173° | 0.081 |

**Cn1nnc(S(=O)(=O)Nc2ccccc2)n1**

| conformer | shape | relative energy (eV) |
| --- | --- | --- |
| 1 | N4-C5-S6-O7 70°; C5-S6-N9-C10 -60°; S6-N9-C10-C11 -65° | 0.000 |
| 2 | N4-C5-S6-O7 -158°; C5-S6-N9-C10 -59°; S6-N9-C10-C11 117° | 0.000 |
| 3 | N4-C5-S6-O7 162°; C5-S6-N9-C10 59°; S6-N9-C10-C11 66° | 0.000 |
| 4 | N4-C5-S6-O7 -110°; C5-S6-N9-C10 -57°; S6-N9-C10-C11 123° | 0.058 |
| 5 | N4-C5-S6-O7 -109°; C5-S6-N9-C10 -55°; S6-N9-C10-C11 129° | 0.058 |

**CC(=O)N\C=C/C=C/C=C/[S@](C)=O**

| conformer | shape | relative energy (eV) |
| --- | --- | --- |
| 1 | C1-C2-N4-C5 178°; C2-N4-C5-C6 -179°; C5-C6-C7-C8 -179°; C7-C8-C9-C10 179°; C9-C10-S11-C12 118° | 0.000 |
| 2 | C1-C2-N4-C5 -177°; C2-N4-C5-C6 -179°; C5-C6-C7-C8 -179°; C7-C8-C9-C10 -179°; C9-C10-S11-C12 -121° | 0.079 |
| 3 | C1-C2-N4-C5 173°; C2-N4-C5-C6 -177°; C5-C6-C7-C8 -36°; C7-C8-C9-C10 176°; C9-C10-S11-C12 117° | 0.099 |
| 4 | C1-C2-N4-C5 -175°; C2-N4-C5-C6 179°; C5-C6-C7-C8 36°; C7-C8-C9-C10 -179°; C9-C10-S11-C12 118° | 0.106 |
| 5 | C1-C2-N4-C5 -179°; C2-N4-C5-C6 178°; C5-C6-C7-C8 178°; C7-C8-C9-C10 -27°; C9-C10-S11-C12 118° | 0.147 |

**CC(=O)N\C=C/C=C/C=C\[S@](C)=O**

| conformer | shape | relative energy (eV) |
| --- | --- | --- |
| 1 | C1-C2-N4-C5 176°; C2-N4-C5-C6 -177°; C5-C6-C7-C8 -29°; C7-C8-C9-C10 -162°; C9-C10-S11-C12 136°; hydrogen bond N4-H···O13 2.29 Å | 0.000 |
| 2 | C1-C2-N4-C5 178°; C2-N4-C5-C6 -180°; C5-C6-C7-C8 180°; C7-C8-C9-C10 -180°; C9-C10-S11-C12 121° | 0.109 |
| 3 | C1-C2-N4-C5 -179°; C2-N4-C5-C6 -180°; C5-C6-C7-C8 -179°; C7-C8-C9-C10 -179°; C9-C10-S11-C12 123° | 0.110 |
| 4 | C1-C2-N4-C5 177°; C2-N4-C5-C6 -179°; C5-C6-C7-C8 179°; C7-C8-C9-C10 177°; C9-C10-S11-C12 -115° | 0.114 |
| 5 | C1-C2-N4-C5 0°; C2-N4-C5-C6 -180°; C5-C6-C7-C8 -179°; C7-C8-C9-C10 -179°; C9-C10-S11-C12 123° | 0.151 |